# Torsional profiles, calculated (gas phase, the rest relaxed at each angle, atoms numbered as in the SMILES, hydrogens last, ±0.004 eV)

## C=NC(=O)C[SiH3]

| C1-N2-C3-O4 angle (degrees) | energy (eV) |
| --- | --- |
| 0 | 0.079 |
| 30 | 0.031 |
| 60 | 0.000 |
| 90 | 0.025 |
| 120 | 0.089 |
| 150 | 0.187 |
| 180 | 0.234 |
| 210 | 0.187 |
| 240 | 0.089 |
| 270 | 0.025 |
| 300 | 0.000 |
| 330 | 0.031 |

## F[C@@H](Cl)[C@@H]1CO1

| F1-C2-C4-C5 angle (degrees) | energy (eV) |
| --- | --- |
| 0 | 0.101 |
| 30 | 0.070 |
| 60 | 0.182 |
| 90 | 0.226 |
| 120 | 0.077 |
| 150 | 0.000 |
| 180 | 0.072 |
| 210 | 0.136 |
| 240 | 0.080 |
| 270 | 0.067 |
| 300 | 0.148 |
| 330 | 0.203 |

## CC(=O)[C@@H]1C=CCC1

| C1-C2-C4-C5 angle (degrees) | energy (eV) |
| --- | --- |
| 0 | 0.076 |
| 30 | 0.050 |
| 60 | 0.032 |
| 90 | 0.042 |
| 120 | 0.093 |
| 150 | 0.099 |
| 180 | 0.079 |
| 210 | 0.061 |
| 240 | 0.064 |
| 270 | 0.012 |
| 300 | 0.005 |
| 330 | 0.040 |

## c1csc(-c2ccc(C3CC3)cc2)c1

| S3-C4-C5-C6 angle (degrees) | energy (eV) |
| --- | --- |
| 0 | 0.013 |
| 30 | 0.000 |
| 60 | 0.049 |
| 90 | 0.105 |
| 120 | 0.049 |
| 150 | 0.000 |
| 180 | 0.013 |
| 210 | 0.000 |
| 240 | 0.049 |
| 270 | 0.105 |
| 300 | 0.049 |
| 330 | 0.000 |